**Geometry and vibrations of COC(=O)C(=O)C(=O)SC, C5H6O4S, calculated (gas phase, Å, at the energy minimum)**

16
COC(=O)C(=O)C(=O)SC
C -1.2445 2.8073 2.0224
S -1.2857 1.0279 2.2854
C 1.8165 -1.9432 -2.1571
H -0.2209 3.1367 1.8742
O -0.6991 -1.7249 1.4551
C -0.4395 -0.9427 0.5799
H 1.5500 -1.1954 -2.8981
O -0.2288 1.3210 -0.1253
C -0.5889 0.5691 0.7499
H 1.3886 -2.9016 -2.4355
O -0.7716 -1.5486 -1.7042
H 2.8910 -2.0153 -2.0456
H -1.6593 3.2607 2.9181
H -1.8433 3.0696 1.1557
O 1.3251 -1.5435 -0.8648
C 0.0102 -1.3772 -0.8102

Vibrational wavenumbers, cm⁻¹: 17, 52, 88, 110, 127, 142, 166, 179, 235, 250, 316, 358, 455, 466, 618, 682, 742, 778, 831, 900, 982, 993, 1017, 1183, 1184, 1226, 1343, 1360, 1470, 1477, 1479, 1498, 1506, 1713, 1780, 1810, 3066, 3074, 3161, 3167, 3169, 3194
Zero-point energy: 69.1 kcal/mol
Entropy at 298.15 K (vibrations below 60 cm^-1 counted as 60): 450.0 J/(mol K)
Rotational constants (GHz): 2.644, 0.611, 0.555